Calculated isomers of C9H15N3O3 (gas phase, 298.15 K, ±0.011 eV)

| isomer | enthalpy above the lowest of these (eV) |
| --- | --- |
| C[C@@H](N(C)c1cocc1[C@H](C)N)[N+](=O)[O-] | 0.000 |
| C[C@H](N)c1cocc1N(C)[C@@H](C)[N+](=O)[O-] | 0.027 |